Enthalpies of isomers, computed (isolated molecules, 298.15 K)

C12H16O (±1 kJ/mol)

{"isomer": "C=C(C)[C@H]1CC[C@@H](c2ccco2)C1", "enthalpy_above_the_lowest_of_these_kj_per_mol": 0.4}
{"isomer": "C=C(C)[C@H]1CC[C@H](c2ccco2)C1", "enthalpy_above_the_lowest_of_these_kj_per_mol": 0.0}

C10H10F3N (±3 kJ/mol)

{"isomer": "Nc1cc(C2CC2)cc(C(F)(F)F)c1", "enthalpy_above_the_lowest_of_these_kj_per_mol": 0.8}
{"isomer": "C=Cc1cccc(NCC(F)(F)F)c1", "enthalpy_above_the_lowest_of_these_kj_per_mol": 0.0}

C14H20F3NO2 (±1.3 kJ/mol)

{"isomer": "O/N=C/[C@H]1C[C@@]23CCCC[C@@H]2CC[C@@H]3[C@H]1OC(F)(F)F", "enthalpy_above_the_lowest_of_these_kj_per_mol": 43.5}
{"isomer": "O/N=C\\[C@H]1C[C@]23CCCC[C@H]2CC[C@H]3[C@@H]1OC(F)(F)F", "enthalpy_above_the_lowest_of_these_kj_per_mol": 40.9}
{"isomer": "O/N=C/[C@H]1C[C@]23CCCC[C@@H]2CC[C@@H]3[C@H]1OC(F)(F)F", "enthalpy_above_the_lowest_of_these_kj_per_mol": 2.4}
{"isomer": "O/N=C/[C@H]1C[C@]23CCCC[C@H]2CC[C@@H]3[C@@H]1OC(F)(F)F", "enthalpy_above_the_lowest_of_these_kj_per_mol": 0.0}